## Computed enthalpies of homolysis (isolated molecules, 298.15 K, machine-learned potential, ±0.4 kcal/mol)

### CC(C#N)CCO

bond: radicals formed | enthalpy of homolysis (kcal/mol)
C-C: C[CH]CCO + [C]#N | 120.5
O-H: CC(C#N)CC[O] + [H] | 105.7
C-H: [CH2]C(C#N)CCO + [H] | 103.0
C-H: CC(C#N)[CH]CO + [H] | 101.9
C-H: CC(C#N)C[CH]O + [H] | 95.7
C-O: [CH2]CC(C)C#N + [OH] | 95.2
C-H: C[C](C#N)CCO + [H] | 90.7
C-C: [CH2]C(C)C#N + [CH2]O | 89.1
C-C: [CH3] + N#C[CH]CCO | 82.9
C-C: C[CH]C#N + [CH2]CO | 82.6

### CCC1CC(F)CO1

C-F: CCC1C[CH]CO1 + [F] | 113.1
C-H: [CH2]CC1CC(F)CO1 + [H] | 101.8
C-H: CCC1C[C](F)CO1 + [H] | 100.8
C-H: C[CH]C1CC(F)CO1 + [H] | 99.9
C-H: CCC1[CH]C(F)CO1 + [H] | 99.9
C-H: CC[C]1CC(F)CO1 + [H] | 94.1
C-H: CCC1CC(F)[CH]O1 + [H] | 92.1
C-C: [CH3] + [CH2]C1CC(F)CO1 | 90.7
C-C: [CH2]C + FC1C[CH]OC1 | 86.4